Isomers (calculated, gas phase, 298.15 K):

C16H27N2O3P (±0.014 eV):

| isomer | enthalpy above the lowest of these (eV) |
| --- | --- |
| C#C[C@@H]1CN(C(=O)OC)[C@@](N)(O[C@@H](C=C)P(C)C)C[C@@H]1CC | 0.000 |
| C#C[C@@H]1CN(C(=O)OC)[C@](N)(O[C@@H](C=C)P(C)C)C[C@@H]1CC | 0.002 |
| C#C[C@@H]1CN(C(=O)OC)[C@@](N)(O[C@@H](C=C)P(C)C)C[C@H]1CC | 0.089 |
| C#C[C@@H]1CN(C(=O)OC)[C@@](N)(O[C@H](C=C)P(C)C)C[C@H]1CC | 0.137 |

C17H17Cl (±0.03 eV):

| isomer | enthalpy above the lowest of these (eV) |
| --- | --- |
| Clc1ccc([C@@H]2CC[C@H](c3ccccc3)C2)cc1 | 0.000 |
| CC(C)c1cccc(/C=C/c2ccc(Cl)cc2)c1 | 0.265 |
| Clc1ccc(Cc2cccc(C3CCC3)c2)cc1 | 0.767 |
| Clc1ccc([C@@H](c2ccccc2)C2CCC2)cc1 | 0.809 |

C11H18O3 (±0.01 eV):

| isomer | enthalpy above the lowest of these (eV) |
| --- | --- |
| COC(=O)[C@@]12CCC[C@@H]1C[C@@H](OC)C2 | 0.000 |
| COC(=O)[C@@]12CCC[C@@H]1C[C@H](OC)C2 | 0.035 |
| COC(=O)[C@@]12CCC[C@H]1C[C@H](OC)C2 | 0.473 |
| COC(=O)[C@@]12CCC[C@H]1C[C@@H](OC)C2 | 0.511 |

C9H15FN2O2 (±0.01 eV):

| isomer | enthalpy above the lowest of these (eV) |
| --- | --- |
| C=C[C@@H]1CC[C@H](N(C)C[N+](=O)[O-])[C@@H]1F | 0.000 |
| C=C[C@@H]1CC[C@@H](N(C)C[N+](=O)[O-])[C@@H]1F | 0.017 |
| C=C[C@@H]1CC[C@H](N(C)C[N+](=O)[O-])[C@H]1F | 0.033 |
| C=C[C@@H]1CC[C@@H](N(C)C[N+](=O)[O-])[C@H]1F | 0.069 |